Bonds broken and formed (computed, isolated molecules, 298.15 K, bond dissociation enthalpies in kJ/mol, ±2 kJ/mol):

COCCC(=S)CF + water (O) → OCF + COCCC=S: ΔH 34.3 kJ/mol
  broken: C-C in COCCC(=S)CF 354.1, O-H in water (O) 496.4
  formed: C-O in OCF 431.5, C-H in COCCC=S 384.7